# Computed conformers of CN(/C=C/O)CCO (isolated molecules, atoms numbered as in the SMILES, hydrogens last, ±0.1 kcal/mol)

conformer	shape	energy above the lowest (kcal/mol)
1	C1-N2-C3-C4 -4°; C3-C4-O5-H14 0°; C1-N2-C6-C7 77°; N2-C6-C7-O8 55°; C6-C7-O8-H19 -41°	0.00
2	C1-N2-C3-C4 -3°; C3-C4-O5-H14 0°; C1-N2-C6-C7 158°; N2-C6-C7-O8 -53°; C6-C7-O8-H19 37°	0.51
3	C1-N2-C3-C4 -5°; C3-C4-O5-H14 168°; C1-N2-C6-C7 77°; N2-C6-C7-O8 55°; C6-C7-O8-H19 -40°	0.69
4	C1-N2-C3-C4 -133°; C3-C4-O5-H14 -3°; C1-N2-C6-C7 -149°; N2-C6-C7-O8 58°; C6-C7-O8-H19 -47°	1.04
5	C1-N2-C3-C4 -5°; C3-C4-O5-H14 161°; C1-N2-C6-C7 155°; N2-C6-C7-O8 -55°; C6-C7-O8-H19 40°	1.19